## Heats of reaction (computed, gas phase, 298.15 K, ±0.5 to 1.3 kcal/mol)

reaction	heat of reaction (kcal/mol)	Gibbs energy of reaction (kcal/mol)	log10 K
C#CCC(C)CC + chlorine, ClCl → C#CCC(CC)CCl + hydrogen chloride, Cl	-29.2	-28.5	20.9
C#CCC(C)CC + methane, C → acetylene, C#C + CCC(C)CC	8.5	8.2	-6.0
Nc1ccc(C2CCC(C3CCC3)C2=O)cc1 + methanol, CO → COC1(O)C(c2ccc(N)cc2)CCC1C1CCC1	-7.5	5.0	-3.7
Nc1ccc(C2CCC(C3CCC3)C2=O)cc1 + hydrogen, [H][H] → CCCCC1CCC(c2ccc(N)cc2)C1=O	-33.3	-26.2	19.2
Oc1ccnc(-c2ccccc2)c1 + chlorine, ClCl → Oc1cc(-c2ccccc2)ncc1Cl + hydrogen chloride, Cl	-29.8	-29.2	21.4
Oc1ccnc(-c2ccccc2)c1 + nitric acid, O[N+](=O)[O-] → O=[N+]([O-])c1cnc(-c2ccccc2)cc1O + water, O	-32.5	-30.6	22.4
C=CC1CCCC(C(=O)Cc2nn[nH]n2)CC1 + water, O → C=CC1CCCC(C(O)(O)Cc2nn[nH]n2)CC1	-8.0	4.3	-3.1
C=CC1CCCC(C(=O)Cc2nn[nH]n2)CC1 + hydroxylamine, NO → C=CC1CCCC(C(Cc2nn[nH]n2)=NO)CC1 + water, O	-10.6	-8.9	6.5
N#Cc1ncn[nH]1 + water, O → NC(=O)c1ncn[nH]1	-27.9	-16.6	12.2
N#Cc1ncn[nH]1 + chlorine, ClCl → N#Cc1nc(Cl)n[nH]1 + hydrogen chloride, Cl	-25.3	-24.8	18.2
C=C(C)C(=O)CCC(=O)Cl + water, O → CC(C)(O)C(=O)CCC(=O)Cl	-12.7	-1.0	0.8
C=C(C)C(=O)CCC(=O)Cl + methane, C → propene, C=CC + CC(=O)CCC(=O)Cl	6.1	3.3	-2.4
Nc1cccc(C(=O)NCC(F)(F)F)c1 + methane, C → CC(F)(F)F + CNC(=O)c1cccc(N)c1	1.0	-1.4	1.0
Nc1cccc(C(=O)NCC(F)(F)F)c1 + water, O → NCC(F)(F)F + Nc1cccc(C(=O)O)c1	3.0	1.3	-1.0
FC(F)(F)c1ccc(Cc2ccccc2)[nH]1 + methane, C → Cc1ccc(C(F)(F)F)[nH]1 + toluene, Cc1ccccc1	3.5	-0.1	0.1
FC(F)(F)c1ccc(Cc2ccccc2)[nH]1 + chlorine, ClCl → FC(F)(F)c1ccc(C(Cl)c2ccccc2)[nH]1 + hydrogen chloride, Cl	-28.1	-27.3	20.0
COC(c1ccccc1)N(C)C + chlorine, ClCl → COC(c1ccccc1)N(C)CCl + hydrogen chloride, Cl	-33.7	-33.2	24.4
COC(c1ccccc1)N(C)C + methane, C → COCN(C)C + toluene, Cc1ccccc1	5.3	1.9	-1.4
CC(C)C1CCCC1C=O + methane, C → CC1CCCC1C=O + propane, CCC	4.5	2.2	-1.6
CC(C)C1CCCC1C=O + water, O → CC(C)C1CCCC1C(O)O	-6.6	5.3	-3.9
O=S(=O)(CSc1cn(C=Cn2cccn2)nn1)Nc1nccnn1 + nitric acid, O[N+](=O)[O-] → O=[N+]([O-])c1cnnc(NS(=O)(=O)CSc2cn(C=Cn3cccn3)nn2)n1 + water, O	-19.8	-18.7	13.7
O=S(=O)(CSc1cn(C=Cn2cccn2)nn1)Nc1nccnn1 + hydrogen chloride, Cl → O=S(=O)(CSc1cn(C(Cl)Cn2cccn2)nn1)Nc1nccnn1	-9.4	1.2	-0.9